**Isomers of C12H12N2O2 (computed, gas phase, 298.15 K, from a machine-learned potential, ±0.3 kcal/mol)**

{"isomer": "O/N=C\\c1[nH]ccc1COc1ccccc1", "delta_h_relative_to_the_lowest_isomer_listed_kcal_per_mol": 0.0}
{"isomer": "O/N=C/c1[nH]ccc1COc1ccccc1", "delta_h_relative_to_the_lowest_isomer_listed_kcal_per_mol": 1.0}